Reaction energies, computed (gas phase, 298.15 K, ±0.6 kcal/mol):

{"reaction": "COC1CCOC1 + ClCl (chlorine) ⇌ COC1COCC1Cl + Cl (hydrogen chloride)", "heat_of_reaction_kcal_per_mol": -29.8}
{"reaction": "COC1CCOC1 + ClCl (chlorine) ⇌ ClCOC1CCOC1 + Cl (hydrogen chloride)", "heat_of_reaction_kcal_per_mol": -32.4}
{"reaction": "COC1COC(Br)C1 + ClCl (chlorine) ⇌ COC1(Cl)COC(Br)C1 + Cl (hydrogen chloride)", "heat_of_reaction_kcal_per_mol": -31.3}
{"reaction": "COC1COC(Br)C1 + N (ammonia) ⇌ COC1COC(N)C1 + Br (hydrogen bromide)", "heat_of_reaction_kcal_per_mol": 0.5}
{"reaction": "COC1COC(Br)C1 ⇌ COC1C=COC1 + Br (hydrogen bromide)", "heat_of_reaction_kcal_per_mol": 16.8}
{"reaction": "COC1COC(Br)C1 + Cl (hydrogen chloride) ⇌ COC1COC(Cl)C1 + Br (hydrogen bromide)", "heat_of_reaction_kcal_per_mol": 1.7}
{"reaction": "COC1COC(Br)C1 + ClCl (chlorine) ⇌ COC1COC(Cl)(Br)C1 + Cl (hydrogen chloride)", "heat_of_reaction_kcal_per_mol": -26.6}